Conformers (calculated, isolated molecules, atoms numbered as in the SMILES, hydrogens last, ±0.004 eV)

C=C(C)[C@@H](N)Cc1ccc([N+](=O)[O-])cc1:

conformer	shape	relative energy (eV)
1	C1-C2-C4-N5 120°; C2-C4-N5-H22 -177°; C2-C4-C6-C7 175°; C4-C6-C7-C8 98°; C9-C10-N11-O12 0°	0.000
2	C1-C2-C4-N5 128°; C2-C4-N5-H22 -179°; C2-C4-C6-C7 64°; C4-C6-C7-C8 79°; C9-C10-N11-O12 -1°	0.025
3	C1-C2-C4-N5 -16°; C2-C4-N5-H22 -52°; C2-C4-C6-C7 -53°; C4-C6-C7-C8 102°; C9-C10-N11-O12 0°	0.053
4	C1-C2-C4-N5 -117°; C2-C4-N5-H22 65°; C2-C4-C6-C7 174°; C4-C6-C7-C8 102°; C9-C10-N11-O12 -180°	0.058
5	C1-C2-C4-N5 145°; C2-C4-N5-H22 -61°; C2-C4-C6-C7 -63°; C4-C6-C7-C8 -82°; C9-C10-N11-O12 180°	0.070

C=C(C)[C@@H](N)Cc1ccncc1:

conformer	shape	relative energy (eV)
1	C1-C2-C4-N5 120°; C2-C4-N5-H19 -178°; C2-C4-C6-C7 175°; C4-C6-C7-C8 99°	0.000
2	C1-C2-C4-N5 -19°; C2-C4-N5-H19 -177°; C2-C4-C6-C7 175°; C4-C6-C7-C8 -80°	0.007
3	C1-C2-C4-N5 -13°; C2-C4-N5-H19 -54°; C2-C4-C6-C7 -69°; C4-C6-C7-C8 87°	0.026
4	C1-C2-C4-N5 122°; C2-C4-N5-H19 -51°; C2-C4-C6-C7 62°; C4-C6-C7-C8 79°	0.051
5	C1-C2-C4-N5 -117°; C2-C4-N5-H19 67°; C2-C4-C6-C7 175°; C4-C6-C7-C8 -75°	0.055